# Reaction energies (computed, isolated molecules, 298.15 K, from a machine-learned potential, ±0.03 eV)

{"reaction": "CSc1csc(C(C)C)n1 + ClCl (chlorine) ⇌ CSc1nc(C(C)C)sc1Cl + Cl (hydrogen chloride)", "heat_of_reaction_ev": -1.073}
{"reaction": "CSc1csc(C(C)C)n1 + ClCl (chlorine) ⇌ CSc1csc(C(C)CCl)n1 + Cl (hydrogen chloride)", "heat_of_reaction_ev": -1.235}
{"reaction": "CSc1csc(C(C)C)n1 + O[N+](=O)[O-] (nitric acid) ⇌ CSc1nc(C(C)C)sc1[N+](=O)[O-] + O (water)", "heat_of_reaction_ev": -1.164}
{"reaction": "CSc1csc(C(C)C)n1 + ClCl (chlorine) ⇌ CSc1csc(C(C)(C)Cl)n1 + Cl (hydrogen chloride)", "heat_of_reaction_ev": -1.347}
{"reaction": "CSc1csc(C2CC2)n1 + OO (hydrogen peroxide) ⇌ CS(=O)c1csc(C2CC2)n1 + O (water)", "heat_of_reaction_ev": -2.188}
{"reaction": "CSc1csc(C2CC2)n1 + [H][H] (hydrogen) ⇌ CCCc1nc(SC)cs1", "heat_of_reaction_ev": -1.505}
{"reaction": "CSc1csc(C2CC2)n1 + O[N+](=O)[O-] (nitric acid) ⇌ CSc1nc(C2CC2)sc1[N+](=O)[O-] + O (water)", "heat_of_reaction_ev": -1.171}
{"reaction": "CSc1csc(C2CC2)n1 + ClCl (chlorine) ⇌ CSc1csc(C2(Cl)CC2)n1 + Cl (hydrogen chloride)", "heat_of_reaction_ev": -1.199}
{"reaction": "CSc1csc(C=O)n1 + NO (hydroxylamine) ⇌ CSc1csc(C=NO)n1 + O (water)", "heat_of_reaction_ev": -0.606}
{"reaction": "CSc1csc(C=O)n1 + O (water) ⇌ CSc1csc(C(O)O)n1", "heat_of_reaction_ev": -0.200}
{"reaction": "CSc1csc(C=O)n1 + [H][H] (hydrogen) ⇌ CSc1csc(CO)n1", "heat_of_reaction_ev": -0.728}
{"reaction": "CSc1csc(C=O)n1 + ClCl (chlorine) ⇌ O=Cc1nc(SCCl)cs1 + Cl (hydrogen chloride)", "heat_of_reaction_ev": -1.155}
{"reaction": "CSc1csc(Cc2ccccc2)n1 + ClCl (chlorine) ⇌ CSc1nc(Cc2ccccc2)sc1Cl + Cl (hydrogen chloride)", "heat_of_reaction_ev": -1.068}
{"reaction": "CSc1csc(Cc2ccccc2)n1 + ClCl (chlorine) ⇌ CSc1csc(C(Cl)c2ccccc2)n1 + Cl (hydrogen chloride)", "heat_of_reaction_ev": -1.156}
{"reaction": "CSc1csc(Cc2ccccc2)n1 + ClCl (chlorine) ⇌ CSc1csc(Cc2cccc(Cl)c2)n1 + Cl (hydrogen chloride)", "heat_of_reaction_ev": -1.282}
{"reaction": "CSc1csc(Cc2ccccc2)n1 + C (methane) ⇌ CSc1csc(C)n1 + Cc1ccccc1 (toluene)", "heat_of_reaction_ev": 0.114}